Reaction thermochemistry (calculated, gas phase, 298.15 K, from a machine-learned potential, ±0.8 kcal/mol):

| reaction | reaction enthalpy (kcal/mol) | Gibbs energy of reaction (kcal/mol) |
| --- | --- | --- |
| SCC1CC=CCC1c1cccc(Br)c1 ⇌ SCC=Cc1cccc(Br)c1 + C=CC=C | 38.1 | 22.5 |